# Bond strengths of Oc1cc(C2CC2)n[nH]1 (computed, isolated molecules, 298.15 K, machine-learned potential, ±0.5 kcal/mol)

{"bond": "O-H", "radicals_formed": "[O]c1cc(C2CC2)n[nH]1 + hydrogen atom ([H])", "bond_dissociation_enthalpy_kcal_per_mol": 74.9}
{"bond": "N-H", "radicals_formed": "OC1=CC(C2CC2)=N[N]1 + hydrogen atom ([H])", "bond_dissociation_enthalpy_kcal_per_mol": 94.7}
{"bond": "C-H", "radicals_formed": "Oc1cc([C]2CC2)n[nH]1 + hydrogen atom ([H])", "bond_dissociation_enthalpy_kcal_per_mol": 100.9}
{"bond": "C-H", "radicals_formed": "Oc1cc(C2[CH]C2)n[nH]1 + hydrogen atom ([H])", "bond_dissociation_enthalpy_kcal_per_mol": 109.3}
{"bond": "C-O", "radicals_formed": "hydroxyl radical ([OH]) + [c]1cc(C2CC2)n[nH]1", "bond_dissociation_enthalpy_kcal_per_mol": 115.5}
{"bond": "C-C", "radicals_formed": "Oc1c[c]n[nH]1 + [CH]1CC1", "bond_dissociation_enthalpy_kcal_per_mol": 117.9}
{"bond": "C-H", "radicals_formed": "Oc1[c]c(C2CC2)n[nH]1 + hydrogen atom ([H])", "bond_dissociation_enthalpy_kcal_per_mol": 120.5}